Calculated conformers (isolated molecules, atoms numbered as in the SMILES, hydrogens last, machine-learned potential, ±0.4 kJ/mol):

CN(C)[C@H]1CC[C@@H](S(=O)(=O)[C@H]2CCNCN2)C[C@H]1N

conformer	shape	energy above the lowest (kJ/mol)
1	C1-N2-C4-C5 173°; C6-C7-S8-O9 -176°; C7-S8-C11-C12 -178°; C17-C18-N19-H44 -180°; hydrogen bond N14-H···O9 2.25 Å	0.0
2	C1-N2-C4-C5 89°; C6-C7-S8-O9 -35°; C7-S8-C11-C12 177°; C17-C18-N19-H44 -60°	1.5
3	C1-N2-C4-C5 86°; C6-C7-S8-O9 -174°; C7-S8-C11-C12 -176°; C17-C18-N19-H44 87°	3.3
4	C1-N2-C4-C5 21°; C6-C7-S8-O9 -34°; C7-S8-C11-C12 179°; C17-C18-N19-H44 -62°	3.6
5	C1-N2-C4-C5 88°; C6-C7-S8-O9 91°; C7-S8-C11-C12 177°; C17-C18-N19-H44 -41°; hydrogen bond N14-H···O9 2.24 Å	6.4

C=C[C@H](C[C@@H](C=C)S(C)(=O)=O)C(N)=O

conformer	shape	energy above the lowest (kJ/mol)
1	C1-C2-C3-C4 -112°; C2-C3-C4-C5 -175°; C3-C4-C5-C6 173°; C4-C5-C6-C7 -118°; C4-C5-S8-C9 -175°; hydrogen bond N13-H···O11 2.17 Å	0.0
2	C1-C2-C3-C4 -112°; C2-C3-C4-C5 -176°; C3-C4-C5-C6 172°; C4-C5-C6-C7 6°; C4-C5-S8-C9 -57°; hydrogen bond N13-H···O10 2.16 Å	3.9
3	C1-C2-C3-C4 2°; C2-C3-C4-C5 -176°; C3-C4-C5-C6 175°; C4-C5-C6-C7 -118°; C4-C5-S8-C9 -173°	7.4
4	C1-C2-C3-C4 -111°; C2-C3-C4-C5 -173°; C3-C4-C5-C6 171°; C4-C5-C6-C7 -145°; C4-C5-S8-C9 -66°; hydrogen bond N13-H···O11 2.18 Å	8.9
5	C1-C2-C3-C4 -118°; C2-C3-C4-C5 174°; C3-C4-C5-C6 161°; C4-C5-C6-C7 9°; C4-C5-S8-C9 -67°	13.1

C=C/C(=N/OC(C)C)O/N=C(/c1nc(Br)nc(O)c1O)C(F)(F)F

conformer	shape	energy above the lowest (kJ/mol)
1	C1-C2-C3-N4 -178°; C3-N4-O5-C6 165°; N4-O5-C6-C7 -70°; C2-C3-O9-N10 -131°; C3-O9-N10-C11 -178°; hydrogen bond O20-H···O5 2.15 Å; hydrogen bond O20-H···N10 1.96 Å	0.0
2	C1-C2-C3-N4 20°; C3-N4-O5-C6 176°; N4-O5-C6-C7 -165°; C2-C3-O9-N10 -136°; C3-O9-N10-C11 -172°; hydrogen bond O20-H···O5 2.08 Å; hydrogen bond O20-H···N10 1.97 Å	7.5
3	C1-C2-C3-N4 21°; C3-N4-O5-C6 174°; N4-O5-C6-C7 -165°; C2-C3-O9-N10 -139°; C3-O9-N10-C11 -175°; hydrogen bond O20-H···O5 2.07 Å; hydrogen bond O20-H···N10 1.95 Å	9.7
4	C1-C2-C3-N4 19°; C3-N4-O5-C6 176°; N4-O5-C6-C7 -63°; C2-C3-O9-N10 -139°; C3-O9-N10-C11 -175°; hydrogen bond O20-H···O5 1.97 Å; hydrogen bond O20-H···N10 1.98 Å	13.1
5	C1-C2-C3-N4 -37°; C3-N4-O5-C6 179°; N4-O5-C6-C7 71°; C2-C3-O9-N10 -27°; C3-O9-N10-C11 180°; hydrogen bond O20-H···N10 1.81 Å	17.1

C=C/C(=N/OC(C)C)O/N=C(\c1nc(Br)nc(O)c1O)C(F)(F)F

conformer	shape	energy above the lowest (kJ/mol)
1	C1-C2-C3-N4 179°; C3-N4-O5-C6 -177°; N4-O5-C6-C7 71°; C2-C3-O9-N10 110°; C3-O9-N10-C11 165°; hydrogen bond O20-H···O5 1.82 Å	0.0
2	C1-C2-C3-N4 178°; C3-N4-O5-C6 176°; N4-O5-C6-C7 166°; C2-C3-O9-N10 113°; C3-O9-N10-C11 164°; hydrogen bond O20-H···O5 1.86 Å	0.5
3	C1-C2-C3-N4 -178°; C3-N4-O5-C6 180°; N4-O5-C6-C7 64°; C2-C3-O9-N10 -111°; C3-O9-N10-C11 -164°; hydrogen bond O20-H···O5 1.83 Å	4.9
4	C1-C2-C3-N4 25°; C3-N4-O5-C6 175°; N4-O5-C6-C7 -69°; C2-C3-O9-N10 38°; C3-O9-N10-C11 178°; hydrogen bond O20-H···O5 1.92 Å	6.0
5	C1-C2-C3-N4 -180°; C3-N4-O5-C6 -180°; N4-O5-C6-C7 -71°; C2-C3-O9-N10 -118°; C3-O9-N10-C11 -170°	24.2

CCc1cc(OCC(=O)NC)ccc1C(F)F

conformer	shape	energy above the lowest (kJ/mol)
1	C1-C2-C3-C4 -88°; C4-C5-O6-C7 5°; C5-O6-C7-C8 -75°; O6-C7-C8-O9 160°; C7-C8-N10-C11 177°	0.0
2	C1-C2-C3-C4 81°; C4-C5-O6-C7 174°; C5-O6-C7-C8 77°; O6-C7-C8-O9 -163°; C7-C8-N10-C11 180°	0.2
3	C1-C2-C3-C4 89°; C4-C5-O6-C7 -173°; C5-O6-C7-C8 -77°; O6-C7-C8-O9 162°; C7-C8-N10-C11 177°	0.8
4	C1-C2-C3-C4 81°; C4-C5-O6-C7 -179°; C5-O6-C7-C8 179°; O6-C7-C8-O9 -178°; C7-C8-N10-C11 -179°	1.0
5	C1-C2-C3-C4 -89°; C4-C5-O6-C7 1°; C5-O6-C7-C8 179°; O6-C7-C8-O9 -179°; C7-C8-N10-C11 -179°	1.7

C=C(C)CC(=S)S(C)(=O)=O

conformer	shape	energy above the lowest (kJ/mol)
1	C1-C2-C4-C5 121°; C2-C4-C5-S6 116°; C4-C5-S7-C8 -161°	0.0
2	C1-C2-C4-C5 -98°; C2-C4-C5-S6 -76°; C4-C5-S7-C8 -173°	1.3
3	C1-C2-C4-C5 60°; C2-C4-C5-S6 -93°; C4-C5-S7-C8 -172°	2.8
4	C1-C2-C4-C5 -99°; C2-C4-C5-S6 -91°; C4-C5-S7-C8 -110°	5.2
5	C1-C2-C4-C5 -10°; C2-C4-C5-S6 102°; C4-C5-S7-C8 -143°	6.0